## Bond lengths and angles (computed, gas phase, atoms numbered as in the SMILES, hydrogens last)

### N[C@H]1CCC[C@@H](CC[C@@H](C(=O)O)c2cccnc2)C1

bond	length (Å)
N1-C2	1.461
C2-C3	1.520
C3-C4	1.524
C4-C5	1.526
C5-C6	1.527
C6-C7	1.527
C7-C8	1.526
C8-C9	1.536
C9-C10	1.513
C10=O11	1.203
C10-O12	1.349
C9-C13	1.513
C13:C14	1.390
C14:C15	1.389
C15:C16	1.388
C16:N17	1.336
N17:C18	1.334
C6-C19	1.527
C19-C2	1.521
C18:C13	1.397
N1-H20	1.012
N1-H21	1.012
C2-H22	1.101
C3-H23	1.093
C3-H24	1.093
C4-H25	1.094
C4-H26	1.091
C5-H27	1.096
C5-H28	1.092
C6-H29	1.098
C7-H30	1.093
C7-H31	1.094
C8-H32	1.090
C8-H33	1.092
C9-H34	1.089
O12-H35	0.966
C14-H36	1.083
C15-H37	1.080
C16-H38	1.082
C18-H39	1.082
C19-H40	1.095
C19-H41	1.094

angle	value (degrees)
N1-C2-C3	109.5
N1-C2-C19	109.3
C3-C2-C19	110.1
C2-C3-C4	111.1
C3-C4-C5	111.2
C4-C5-C6	111.6
C5-C6-C7	112.7
C5-C6-C19	110.0
C7-C6-C19	109.9
C6-C7-C8	115.7
C7-C8-C9	113.2
C8-C9-C10	110.9
C8-C9-C13	113.2
C10-C9-C13	110.6

### C(=C\c1cnno1)/c1ccc2ccc3c(c2c1)CCCC3

bond	length (Å)
C1=C2	1.345
C2-C3	1.443
C3:C4	1.362
C4:N5	1.372
N5:N6	1.253
N6:O7	1.437
C1-C8	1.458
C8:C9	1.419
C9:C10	1.367
C10:C11	1.418
C11:C12	1.414
C12:C13	1.367
C13:C14	1.418
C14:C15	1.380
C15:C16	1.431
C16:C17	1.416
C15-C18	1.511
C18-C19	1.523
C19-C20	1.520
C20-C21	1.520
O7:C3	1.336
C17:C8	1.381
C16:C11	1.418
C21-C14	1.509
C1-H22	1.084
C2-H23	1.081
C4-H24	1.073
C9-H25	1.081
C10-H26	1.082
C12-H27	1.082
C13-H28	1.083
C17-H29	1.081
C18-H30	1.091
C18-H31	1.095
C19-H32	1.090
C19-H33	1.093
C20-H34	1.090
C20-H35	1.093
C21-H36	1.095
C21-H37	1.091

angle	value (degrees)
C2-C1-C8	126.3
C1-C2-C3	123.0
C2-C3-C4	131.8
C2-C3-O7	120.3
C4-C3-O7	107.9
C3-C4-N5	107.2
C4-N5-N6	110.6
N5-N6-O7	107.9
N6-O7-C3	106.3
C1-C8-C9	122.6
C1-C8-C17	118.4
C9-C8-C17	119.0
C8-C9-C10	120.2
C9-C10-C11	121.3

### C[C@H](S)CCC#N

bond	length (Å)
C1-C2	1.520
C2-S3	1.821
C2-C4	1.525
C4-C5	1.528
C5-C6	1.463
C6#N7	1.156
C1-H8	1.091
C1-H9	1.091
C1-H10	1.087
C2-H11	1.093
S3-H12	1.339
C4-H13	1.092
C4-H14	1.092
C5-H15	1.089
C5-H16	1.089

angle	value (degrees)
C1-C2-S3	111.5
C1-C2-C4	111.2
S3-C2-C4	112.3
C2-C4-C5	114.2
C4-C5-C6	111.4
C5-C6-N7	177.9

### CC(=O)OCSCO

bond	length (Å)
C1-C2	1.496
C2=O3	1.210
C2-O4	1.337
O4-C5	1.437
C5-S6	1.793
S6-C7	1.824
C7-O8	1.390
C1-H9	1.087
C1-H10	1.084
C1-H11	1.089
C5-H12	1.084
C5-H13	1.088
C7-H14	1.087
C7-H15	1.092
O8-H16	0.964

angle	value (degrees)
C1-C2-O3	125.1
C1-C2-O4	111.4
O3-C2-O4	123.5
C2-O4-C5	116.6
O4-C5-S6	114.6
C5-S6-C7	102.6
S6-C7-O8	116.3

### C=Cc1cccc(/C=C/C(=O)O)c1

bond	length (Å)
C1=C2	1.336
C2-C3	1.469
C3:C4	1.395
C4:C5	1.393
C5:C6	1.383
C6:C7	1.402
C7-C8	1.462
C8=C9	1.339
C9-C10	1.472
C10=O11	1.206
C10-O12	1.351
C7:C13	1.393
C13:C3	1.398
C1-H14	1.081
C1-H15	1.079
C2-H16	1.084
C4-H17	1.082
C5-H18	1.081
C6-H19	1.080
C8-H20	1.085
C9-H21	1.080
O12-H22	0.965
C13-H23	1.082

angle	value (degrees)
C1-C2-C3	126.6
C2-C3-C4	119.0
C2-C3-C13	122.8
C4-C3-C13	118.2
C3-C4-C5	120.9
C4-C5-C6	120.3
C5-C6-C7	120.0
C6-C7-C8	122.7
C6-C7-C13	118.9
C8-C7-C13	118.3
C7-C8-C9	126.7
C8-C9-C10	119.6
C9-C10-O11	126.3
C9-C10-O12	111.3

### C=Cc1cccc(/C=C\C(=O)O)c1

bond	length (Å)
C1=C2	1.336
C2-C3	1.470
C3:C4	1.397
C4:C5	1.390
C5:C6	1.385
C6:C7	1.405
C7-C8	1.464
C8=C9	1.349
C9-C10	1.472
C10=O11	1.208
C10-O12	1.354
C7:C13	1.396
C13:C3	1.397
C1-H14	1.080
C1-H15	1.081
C2-H16	1.084
C4-H17	1.082
C5-H18	1.081
C6-H19	1.082
C8-H20	1.085
C9-H21	1.080
O12-H22	0.965
C13-H23	1.076

angle	value (degrees)
C1-C2-C3	125.9
C2-C3-C4	119.2
C2-C3-C13	121.7
C4-C3-C13	119.0
C3-C4-C5	120.7
C4-C5-C6	119.8
C5-C6-C7	120.8
C6-C7-C8	115.9
C6-C7-C13	118.6
C8-C7-C13	125.5
C7-C8-C9	135.6
C8-C9-C10	131.0
C9-C10-O11	129.5
C9-C10-O12	109.4